## Computed bonds broken and formed (isolated molecules, 298.15 K, bond dissociation enthalpies in kJ/mol, ±2 kJ/mol)

Cc1ccc(C2CCC(c3ccco3)C2=O)cc1 + OO (hydrogen peroxide) → Cc1ccc(O)cc1 + O=C1C(O)CCC1c1ccco1
Broken: C-C in Cc1ccc(C2CCC(c3ccco3)C2=O)cc1 392, O-O in OO (hydrogen peroxide) 210
Formed: C-O in Cc1ccc(O)cc1 465, C-O in O=C1C(O)CCC1c1ccco1 365
ΔH = 602 - 830 = -228 kJ/mol

N#CC1CCC(Oc2ccccc2)C1=O + C (methane) → Cc1ccccc1 (toluene) + N#CC1CCC(O)C1=O
Broken: C-O in N#CC1CCC(Oc2ccccc2)C1=O 417, C-H in C (methane) 438
Formed: C-C in Cc1ccccc1 (toluene) 431, O-H in N#CC1CCC(O)C1=O 447
ΔH = 855 - 878 = -23 kJ/mol

N#CCC1CCC(Br)C1=O + Cl (hydrogen chloride) → O=C1C(Br)CCC1CCl + C#N (hydrogen cyanide)
Broken: C-C in N#CCC1CCC(Br)C1=O 506, Cl-H in Cl (hydrogen chloride) 431
Formed: C-Cl in O=C1C(Br)CCC1CCl 355, C-H in C#N (hydrogen cyanide) 528
ΔH = 937 - 883 = 54 kJ/mol

NC1CCC(C(F)(F)F)C1=O + CCl (chloromethane) → CN (methylamine) + O=C1C(Cl)CCC1C(F)(F)F
Broken: N-C in NC1CCC(C(F)(F)F)C1=O 325, C-Cl in CCl (chloromethane) 350
Formed: N-C in CN (methylamine) 352, C-Cl in O=C1C(Cl)CCC1C(F)(F)F 304
ΔH = 675 - 656 = 19 kJ/mol

NC1CCCC1=O + CCl (chloromethane) → C (methane) + NC1CCC(Cl)C1=O
Broken: H-C in NC1CCCC1=O 383, C-Cl in CCl (chloromethane) 350
Formed: H-C in C (methane) 438, C-Cl in NC1CCC(Cl)C1=O 306
ΔH = 733 - 744 = -11 kJ/mol